Bonds broken and formed (calculated, isolated molecules, 298.15 K, bond dissociation enthalpies in kJ/mol, ±2 kJ/mol)

COc1ncccc1CN + Br -> NCBr + COc1ccccn1: ΔH 12 kJ/mol
  broken: C-C in COc1ncccc1CN 411, Br-H in Br 365
  formed: C-Br in NCBr 285, C-H in COc1ccccn1 479

Cc1ccc(CC=O)cc1 + ClCl -> Cc1ccc(CC=O)c(Cl)c1 + Cl: ΔH -124 kJ/mol
  broken: C-H in Cc1ccc(CC=O)cc1 471, Cl-Cl in ClCl 242
  formed: C-Cl in Cc1ccc(CC=O)c(Cl)c1 406, H-Cl in Cl 431